Computed enthalpies of isomers (isolated molecules, 298.15 K)

C8H6F3N3O2S (±3 kJ/mol)

isomer: enthalpy above the lowest of these (kJ/mol)
- CS(=O)(=O)c1cnc2c(c1)ncn2C(F)(F)F: 0.0
- OCc1coc(Nc2nc(C(F)(F)F)cs2)n1: 16.3

C11H18OSi (±2 kJ/mol)

- C[Si](C)(C)OCCc1ccccc1: 0.0
- C[Si](C)(C)[C@@H](O)Cc1ccccc1: 118.6
- COCc1cccc([Si](C)(C)C)c1: 154.4
- C[Si](C)(C)COCc1ccccc1: 163.5

C14H21F2N2O3P (±1.3 kJ/mol)

- CP(C)[C@]1(F)CC[C@@H](CNc2c(C(N)=O)oc(F)c2O)CC1: 0.0
- CP(C)[C@]1(F)CC[C@H](CNc2c(C(N)=O)oc(F)c2O)CC1: 0.6

C11H11BrN4O4 (±1.3 kJ/mol)

- C=C(Br)[C@@H]1c2nccc([N+](=O)[O-])c2[C@H](N)O[C@@H]1C(N)=O: 0.0
- C=C(Br)[C@@H]1c2nccc([N+](=O)[O-])c2[C@@H](N)O[C@@H]1C(N)=O: 2.4
- C=C(Br)[C@@H]1c2nccc([N+](=O)[O-])c2[C@H](N)O[C@H]1C(N)=O: 4.5
- C=C(Br)[C@@H]1c2nccc([N+](=O)[O-])c2[C@@H](N)O[C@H]1C(N)=O: 8.6

C11H11NO (±2 kJ/mol)

- Cc1ccc(/C=C(\O)CC#N)cc1: 0.0
- N#CC/C(O)=C/Cc1ccccc1: 17.9
- COc1ccc(/C(C)=C/C#N)cc1: 43.2
- C=C[C@@](O)(C#N)Cc1ccccc1: 44.9
- C=CC[C@@](O)(C#N)c1ccccc1: 46.5
- C#CCC/C(O)=C/c1ccncc1: 168.0

C9H16N2O2S (±3 kJ/mol)

- COC(=O)N1CC[C@@H]2CSCNC[C@@H]21: 0.0
- C[C@@]1(S(C)(=O)=O)CCC[C@@H](C#N)[C@@H]1N: 22.1
- C1C[C@@H]2NCOC[C@]23OCC[C@@H]3SN1: 134.2
- CCO[C@@H](C)OC[C@@H](C)c1csnn1: 145.4
- C[C@@]1(N)SC[C@@H]2CC[C@@H]([N+](=O)[O-])C[C@H]21: 203.4
- CCOCON[C@@]1(C#N)CCCCS1: 244.6
- C=C([C@@H]1CCSCCC[C@@H]1N)[N+](=O)[O-]: 342.6

C12H15Cl (±2 kJ/mol)

- CC(C)(C)/C=C/c1ccc(Cl)cc1: 0.0
- C=CCCCCc1ccc(Cl)cc1: 32.1

C9H17ClO (±0.9 kJ/mol)

- CC[C@@H]1C[C@@H](OC)CC[C@@H]1Cl: 0.0
- CC[C@@H]1C[C@H](OC)CC[C@@H]1Cl: 3.0
- CC[C@@H]1C[C@H](OC)CC[C@H]1Cl: 4.2
- CC[C@@H]1C[C@@H](OC)CC[C@H]1Cl: 4.3